Conformers, computed (isolated molecules, atoms numbered as in the SMILES, hydrogens last, ±0.1 kcal/mol):

**C=C(/C=C\CC)CO**

conformer: shape | ΔE (kcal/mol)
1: C1-C2-C3-C4 45°; C3-C4-C5-C6 135°; C1-C2-C7-O8 7°; C2-C7-O8-H20 60° | 0.00
2: C1-C2-C3-C4 48°; C3-C4-C5-C6 -109°; C1-C2-C7-O8 -2°; C2-C7-O8-H20 -66° | 0.26
3: C1-C2-C3-C4 -56°; C3-C4-C5-C6 -125°; C1-C2-C7-O8 119°; C2-C7-O8-H20 49° | 0.27
4: C1-C2-C3-C4 172°; C3-C4-C5-C6 108°; C1-C2-C7-O8 9°; C2-C7-O8-H20 59° | 0.50
5: C1-C2-C3-C4 172°; C3-C4-C5-C6 -138°; C1-C2-C7-O8 10°; C2-C7-O8-H20 60° | 0.73

**C=C(/C=C/CC)P(C)C**

1: C1-C2-C3-C4 169°; C3-C4-C5-C6 -120°; C1-C2-P7-C8 8° | 0.00
2: C1-C2-C3-C4 170°; C3-C4-C5-C6 117°; C1-C2-P7-C8 8° | 0.06
3: C1-C2-C3-C4 43°; C3-C4-C5-C6 -119°; C1-C2-P7-C8 121° | 1.92
4: C1-C2-C3-C4 44°; C3-C4-C5-C6 117°; C1-C2-P7-C8 -139° | 1.97
5: C1-C2-C3-C4 -180°; C3-C4-C5-C6 -119°; C1-C2-P7-C8 51° | 2.07

**C=C(/C=C\CCO)[C@@H]1CO1**

1: C1-C2-C3-C4 -166°; C3-C4-C5-C6 98°; C4-C5-C6-O7 -64°; C5-C6-O7-H19 55°; C1-C2-C8-C9 77° | 0.00
2: C1-C2-C3-C4 -46°; C3-C4-C5-C6 110°; C4-C5-C6-O7 -62°; C5-C6-O7-H19 58°; C1-C2-C8-C9 68° | 0.84
3: C1-C2-C3-C4 -58°; C3-C4-C5-C6 -106°; C4-C5-C6-O7 64°; C5-C6-O7-H19 -52°; C1-C2-C8-C9 73° | 0.98
4: C1-C2-C3-C4 -167°; C3-C4-C5-C6 94°; C4-C5-C6-O7 177°; C5-C6-O7-H19 -179°; C1-C2-C8-C9 81° | 1.90
5: C1-C2-C3-C4 43°; C3-C4-C5-C6 138°; C4-C5-C6-O7 64°; C5-C6-O7-H19 -175°; C1-C2-C8-C9 72° | 2.10